Bond dissociation enthalpies, calculated (gas phase, 298.15 K, some bonds left out, from a machine-learned potential, ±2 kJ/mol):

**COCC(CP(C)C)(OC)OC**

bond,radicals formed,bond dissociation enthalpy (kJ/mol)
C-O,[CH3] (methyl radical) + COC(C[O])(CP(C)C)OC,347
C-O,C[O] (methoxy radical) + [CH2]C(CP(C)C)(OC)OC,357
C-C,[CH2]OC + CO[C](CP(C)C)OC,342
C-C,COC[C](OC)OC + [CH2]P(C)C,340
C-P,[CH2]C(COC)(OC)OC + C[P]C,309
C-P,COCC(C[P]C)(OC)OC + [CH3] (methyl radical),306
C-O,COC[C](CP(C)C)OC + C[O] (methoxy radical),366
C-O,COCC([O])(CP(C)C)OC + [CH3] (methyl radical),331
C-H,[CH2]OCC(CP(C)C)(OC)OC + [H] (hydrogen atom),410
C-H,CO[CH]C(CP(C)C)(OC)OC + [H] (hydrogen atom),402
C-H,COCC([CH]P(C)C)(OC)OC + [H] (hydrogen atom),404
C-H,[CH2]P(C)CC(COC)(OC)OC + [H] (hydrogen atom),404
C-H,[CH2]OC(COC)(CP(C)C)OC + [H] (hydrogen atom),402

**COCC(CS(C)(=O)=O)(OC)OC**

bond,radicals formed,bond dissociation enthalpy (kJ/mol)
C-O,[CH3] (methyl radical) + COC(C[O])(CS(C)(=O)=O)OC,353
C-O,C[O] (methoxy radical) + [CH2]C(CS(C)(=O)=O)(OC)OC,361
C-C,[CH2]OC + CO[C](CS(C)(=O)=O)OC,338
C-C,COC[C](OC)OC + [CH2]S(C)(=O)=O,372
C-S,[CH2]C(COC)(OC)OC + C[S](=O)=O,303
C-S,COCC(C[S](=O)=O)(OC)OC + [CH3] (methyl radical),299
C-O,COC[C](CS(C)(=O)=O)OC + C[O] (methoxy radical),358
C-O,COCC([O])(CS(C)(=O)=O)OC + [CH3] (methyl radical),347
C-H,[CH2]OCC(CS(C)(=O)=O)(OC)OC + [H] (hydrogen atom),406
C-H,CO[CH]C(CS(C)(=O)=O)(OC)OC + [H] (hydrogen atom),395
C-H,COCC([CH]S(C)(=O)=O)(OC)OC + [H] (hydrogen atom),426
C-H,[CH2]S(=O)(=O)CC(COC)(OC)OC + [H] (hydrogen atom),437
C-H,[CH2]OC(COC)(CS(C)(=O)=O)OC + [H] (hydrogen atom),405

**COCC(OC)(OC)C(=O)O**

bond,radicals formed,bond dissociation enthalpy (kJ/mol)
C-O,[CH3] (methyl radical) + COC(C[O])(OC)C(=O)O,346
C-O,C[O] (methoxy radical) + [CH2]C(OC)(OC)C(=O)O,351
C-C,[CH2]OC + CO[C](OC)C(=O)O,309
C-O,COC[C](OC)C(=O)O + C[O] (methoxy radical),323
C-O,COCC([O])(OC)C(=O)O + [CH3] (methyl radical),330
C-C,COC[C](OC)OC + O=[C]O,348
C-O,COCC([C]=O)(OC)OC + [OH] (hydroxyl radical),450
C-H,[CH2]OCC(OC)(OC)C(=O)O + [H] (hydrogen atom),405
C-H,CO[CH]C(OC)(OC)C(=O)O + [H] (hydrogen atom),388
C-H,[CH2]OC(COC)(OC)C(=O)O + [H] (hydrogen atom),399